## Reaction enthalpies from bond strengths (computed, gas phase, 298.15 K, bond dissociation enthalpies in kcal/mol, ±0.5 kcal/mol)

CC(=O)OCCCS + OO (hydrogen peroxide) -> OCS + CC(=O)OCCO
Broken: C-C in CC(=O)OCCCS 84.5, O-O in OO (hydrogen peroxide) 50.1
Formed: C-O in OCS 89.1, C-O in CC(=O)OCCO 95.8
ΔH = 134.6 - 184.9 = -50.3 kcal/mol

CC(C)(C)CCCC=O + C (methane) -> CC(C=O)CCC(C)(C)C + [H][H] (hydrogen)
Broken: C-H in CC(C)(C)CCCC=O 90.4, C-H in C (methane) 104.7
Formed: C-C in CC(C=O)CCC(C)(C)C 79.4, H-H in [H][H] (hydrogen) 104.1
ΔH = 195.1 - 183.5 = 11.6 kcal/mol